Tautomeric equilibria (computed, isolated molecules, 298.15 K, ±0.03 eV):

| tautomer A | tautomer B | ΔH (A to B) (eV) | ΔG (A to B) (eV) |
| --- | --- | --- | --- |
| O=C(CC(O)c1ccc(Cl)cc1)C[N+](=O)[O-] | [O-][N+](O)=C=C(O)CC(O)c1ccc(Cl)cc1 | 1.927 | 1.951 |
| O=C(CC(O)c1ccc(Cl)cc1)C[N+](=O)[O-] | O=[N+]([O-])C=C(O)CC(O)c1ccc(Cl)cc1 | 0.011 | 0.066 |
| O=C(CC(O)c1ccc(Cl)cc1)C[N+](=O)[O-] | O=[N+]([O-])CC(O)=CC(O)c1ccc(Cl)cc1 | 0.282 | 0.303 |
| O=C(CC(O)c1ccc(Cl)cc1)C[N+](=O)[O-] | O=C(C=[N+]([O-])O)CC(O)c1ccc(Cl)cc1 | 0.317 | 0.341 |
| C[Si](C)(C)Nc1nsc(O)n1 | C[Si](C)(C)N=c1nc(O)s[nH]1 | 0.893 | 0.883 |
| C[Si](C)(C)Nc1nsc(O)n1 | C[Si](C)(C)Nc1nc(=O)s[nH]1 | 0.002 | -0.009 |
| C[Si](C)(C)Nc1nsc(O)n1 | C[Si](C)(C)Nc1nsc(=O)[nH]1 | -0.225 | -0.245 |
| C[Si](C)(C)Nc1nsc(O)n1 | C[Si](C)(C)N=c1[nH]sc(=O)[nH]1 | 0.323 | 0.321 |